Conformers of CC(C)[C@@H]1C[C@H](Cc2ccccc2)C(=O)O1 (computed, gas phase, atoms numbered as in the SMILES, hydrogens last, machine-learned potential, ±0.4 kJ/mol)

conformer  shape                                                 ΔE (kJ/mol)
1          C1-C2-C4-C5 -61°; C5-C6-C7-C8 -49°; C6-C7-C8-C9 97°   0.0
2          C1-C2-C4-C5 -64°; C5-C6-C7-C8 -51°; C6-C7-C8-C9 98°   0.7
3          C1-C2-C4-C5 64°; C5-C6-C7-C8 -51°; C6-C7-C8-C9 98°    1.1
4          C1-C2-C4-C5 172°; C5-C6-C7-C8 -53°; C6-C7-C8-C9 98°   1.5
5          C1-C2-C4-C5 -61°; C5-C6-C7-C8 64°; C6-C7-C8-C9 -101°  1.9